**Conformers, calculated (isolated molecules, atoms numbered as in the SMILES, hydrogens last, ±0.4 kJ/mol)**

**C1CCOC[C@H](CCC[C@H]2CCCOC2)CC1**

conformer: shape | energy above the lowest (kJ/mol)
1: C5-C6-C7-C8 -179°; C6-C7-C8-C9 -60°; C7-C8-C9-C10 -180°; C8-C9-C10-C11 64°; C9 on C10 equatorial | 0.00
2: C5-C6-C7-C8 176°; C6-C7-C8-C9 91°; C7-C8-C9-C10 57°; C8-C9-C10-C11 56°; C9 on C10 equatorial | 6.59
3: C5-C6-C7-C8 177°; C6-C7-C8-C9 -66°; C7-C8-C9-C10 88°; C8-C9-C10-C11 68°; C9 on C10 equatorial | 7.28
4: C5-C6-C7-C8 61°; C6-C7-C8-C9 179°; C7-C8-C9-C10 -173°; C8-C9-C10-C11 176°; C9 on C10 equatorial | 9.42
5: C5-C6-C7-C8 169°; C6-C7-C8-C9 -173°; C7-C8-C9-C10 -57°; C8-C9-C10-C11 -179°; C9 on C10 equatorial | 10.35

**C1CCS[C@]23NCS[C@H]2CCO[C@H]3CC1**

1: S4 on C5 equatorial; N6 on C5 axial; S8 on C9 equatorial; C14 on C13 equatorial | 0.00
2: differs in other angles | 10.51
3: S4 on C5 equatorial; N6 on C5 axial; S8 on C9 equatorial; C14 on C13 equatorial | 12.97
4: S4 on C5 equatorial; N6 on C5 axial; S8 on C9 equatorial; C14 on C13 equatorial | 19.41
5: S4 on C5 equatorial; N6 on C5 axial; S8 on C9 equatorial; C14 on C13 equatorial | 23.84

**C1CCS[C@]23NCS[C@@H]2CCO[C@H]3CC1**

conformer: shape; energy above the lowest (kJ/mol)
1: differs in other angles; 0.00
2: differs in other angles; 3.81
3: differs in other angles; 9.14
4: differs in other angles; 26.30

**C1CCS[C@H]2CC[C@H]2CC1**

1: differs in other angles; 0.00
2: differs in other angles; 13.17
3: differs in other angles; 17.13
4: differs in other angles; 25.04

**C1CCS[C@H]2CCC[C@H]2CC1**

1: differs in other angles; 0.00
2: differs in other angles; 8.06
3: differs in other angles; 13.96

**C1CCS[C@H]2CCCCC[C@@H]2CC1**

1: differs in other angles; 0.00
2: differs in other angles; 2.25
3: differs in other angles; 5.11
4: differs in other angles; 8.61
5: differs in other angles; 12.69